Calculated bonds broken and formed (gas phase, 298.15 K, bond dissociation enthalpies in kJ/mol, machine-learned potential, ±3 kJ/mol)

CC[Si](C)(C)c1ncn([Si](C)(C)C)c1C(C)(C)C + O → CO + CC(C)(C)c1c([Si](C)(C)C)ncn1[Si](C)(C)C; broken C-C in CC[Si](C)(C)c1ncn([Si](C)(C)C)c1C(C)(C)C 358.0, O-H in O 496.4; formed C-O in CO 384.1, C-H in CC(C)(C)c1c([Si](C)(C)C)ncn1[Si](C)(C)C 418.3; ΔH 854.4 - 802.4 = 52.0 kJ/mol